Proton affinities, computed (isolated molecules, 298.15 K, ±0.5 kcal/mol):

O=Cc1nccc(O)n1

ion formed	atom	proton affinity (kcal/mol)
O=Cc1nc(O)cc[nH+]1	N	215.9
O=Cc1nccc(O)[nH+]1	N	208.8
Oc1ccnc(C=[OH+])n1	O	196.3
O=Cc1nccc([OH2+])n1	O	162.0

O=Cc1nccc([N+](=O)[O-])n1

ion formed	atom	proton affinity (kcal/mol)
O=Cc1nc([N+](=O)[O-])cc[nH+]1	N	200.1
O=Cc1nccc([N+](=O)[O-])[nH+]1	N	199.1
O=[N+]([O-])c1ccnc(C=[OH+])n1	O	186.7

O=[N+]([O-])c1ccnc(-c2ccccc2)n1

ion formed	atom	proton affinity (kcal/mol)
O=[N+]([O-])c1cc[nH+]c(-c2ccccc2)n1	N	208.6
O=[N+]([O-])c1ccnc(-c2ccccc2)[nH+]1	N	208.2

O=[N+]([O-])c1ccnc(Br)n1

ion formed	atom	proton affinity (kcal/mol)
O=[N+]([O-])c1cc[nH+]c(Br)n1	N	196.9
O=[N+]([O-])c1ccnc(Br)[nH+]1	N	196.7